**Reaction enthalpies from bond strengths, calculated (gas phase, 298.15 K, bond dissociation enthalpies in kJ/mol, from a machine-learned potential, ±2 kJ/mol)**

O=CC1CC(F)C(=O)O1 + C → CC1CC(C=O)OC1=O + F; broken C-F in O=CC1CC(F)C(=O)O1 430, C-H in C 438; formed C-C in CC1CC(C=O)OC1=O 357, F-H in F 570; ΔH 868 - 927 = -59 kJ/mol